A distorted molecule: calculated forces (hartree/bohr, ±0.00018) and positions (bohr); atoms in the order of the SMILES, hydrogens last

C=C[C@@H]1C=C(COC)C1:

Energy above the relaxed shape: 0.1273 hartree

Forces:
C1 0.0225 -0.0584 0.0003
C2 0.0076 0.0194 -0.0049
C3 0.1122 0.1607 -0.0588
C4 -0.0509 -0.0071 -0.2095
C5 -0.0032 -0.0379 0.0996
C6 -0.0700 0.0828 -0.0181
O7 0.0066 -0.0370 0.0093
C8 0.0118 -0.0113 -0.1034
C9 -0.0864 0.0769 -0.0176
H10 -0.0279 0.0170 0.0055
H11 -0.0056 0.0442 -0.0025
H12 -0.0059 -0.0379 0.0073
H13 -0.0321 -0.1306 0.0163
H14 0.0460 0.0115 0.1528
H15 0.0125 -0.0066 0.0060
H16 0.0315 -0.0343 -0.0220
H17 -0.0111 -0.0138 0.0201
H18 -0.0400 0.0003 0.0187
H19 0.0472 0.0292 0.0749
H20 0.0230 -0.0449 0.0329
H21 0.0122 -0.0221 -0.0068

Positions:
C1 -6.416 -1.288 2.257
C2 -4.183 -0.439 1.474
C3 -2.118 -2.274 1.105
C4 0.629 -1.389 2.153
C5 1.786 -0.962 -0.238
C6 4.490 -0.362 -0.823
O7 4.295 1.943 -2.600
C8 3.305 4.139 -1.366
C9 -0.356 -1.852 -1.710
H10 -7.941 -0.138 2.687
H11 -6.532 -3.470 2.525
H12 -3.785 1.673 1.110
H13 -2.399 -4.044 1.167
H14 1.003 -1.362 3.874
H15 5.473 0.240 0.843
H16 5.178 -1.717 -2.014
H17 3.487 5.623 -2.896
H18 1.477 3.834 -0.770
H19 4.633 4.496 -0.104
H20 -1.323 -0.049 -2.954
H21 -0.456 -3.325 -3.060